Reaction thermochemistry, computed (gas phase, 298.15 K, from a machine-learned potential, ±0.03 eV)

| reaction | type | ΔH (eV) |
| --- | --- | --- |
| CC#CC(Br)CCN + C → CC#CCBr + CCCN | exchange of groups with methane | 0.283 |
| CC#CC(Br)CCN + ClCl → NCCC(Br)C#CCCl + Cl | chlorination of a saturated carbon | -1.040 |